**Proton affinities, computed (gas phase, 298.15 K, machine-learned potential, ±0.5 kcal/mol)**

**c1csc(-c2ccon2)c1**

ion formed: atom | proton affinity (kcal/mol)
- c1csc(-c2cco[nH+]2)c1: N | 210.8

**OB(O)c1nccnn1**

- OB(O)c1nccn[nH+]1: N | 222.5
- OB(O)c1ncc[nH+]n1: N | 213.6
- OB(O)c1nncc[nH+]1: N | 213.1

**CCOc1cccc(S(C)(=O)=O)c1**

- CCOc1cccc(S(C)(=O)=[OH+])c1: O | 200.2
- CC[OH+]c1cccc(S(C)(=O)=O)c1: O | 184.9

**Cc1ccc(C(C=O)CP(C)C)cc1**

- Cc1ccc(C(C=O)C[PH+](C)C)cc1: P | 235.3

**NCc1cnc(Cl)cn1**

- NCc1cnc(Cl)c[nH+]1: N | 218.9
- [NH3+]Cc1cnc(Cl)cn1: N | 218.6
- NCc1c[nH+]c(Cl)cn1: N | 212.2

**CSCC(C)C**

- C[SH+]CC(C)C: S | 203.5